## Bonds broken and formed, computed (isolated molecules, 298.15 K, bond dissociation enthalpies in kJ/mol, ±2 kJ/mol)

CCCCON=O + BrBr → CCCBr + O=NOCBr; broken C-C in CCCCON=O 368, Br-Br in BrBr 192; formed C-Br in CCCBr 299, C-Br in O=NOCBr 280; ΔH 560 - 579 = -19 kJ/mol